# Geometry, calculated (gas phase, Å, at the energy minimum)

28
C12H15N
C -0.8426 1.2045 0.1646
C 2.3627 -1.2363 -2.4437
H 0.9316 -1.3633 1.6773
C -1.6150 -0.8343 1.5015
H 0.0634 1.7363 -0.1374
C 0.4104 -0.9725 0.8002
H -1.2189 -1.7066 -0.4655
H -1.6226 -1.1965 2.5280
H 2.3657 -1.8041 -3.3657
C -0.8662 -1.8038 0.5605
C 3.3295 0.3832 -1.1813
C 1.3946 -1.4863 -1.4755
H 2.4814 0.8046 0.7409
C 2.4133 0.2027 -0.1562
H -2.6221 -0.5335 1.2201
C -3.0901 2.3058 0.0843
C -1.8754 2.1870 0.6178
N 3.3217 -0.3185 -2.3201
C -0.4973 0.2089 1.2668
H -0.1481 0.7448 2.1504
C 1.4077 -0.7552 -0.2932
H -0.8385 -2.8581 0.8259
H -3.3972 1.6829 -0.7462
H 4.1115 1.1260 -1.0884
H -3.8021 3.0302 0.4520
H -1.5995 2.8271 1.4502
H -1.2062 0.6739 -0.7194
H 0.6483 -2.2490 -1.6480
SMILES: C=CC[C@H]1CC[C@H]1c1ccncc1

28
C12H15N
C -1.2486 1.4474 1.0976
H 0.5578 0.1807 4.1730
H 0.4058 -2.4271 -2.1632
C -1.7590 1.5632 2.3847
N -1.1323 1.1190 3.4761
H 1.9041 0.1609 -2.7175
C -0.0126 0.8391 0.8991
C -0.0646 -1.5173 -1.7784
H -3.3331 -1.7026 -0.5741
C 2.1648 -0.1026 -1.6921
H 2.1796 2.1060 -1.1589
C 0.5668 0.6769 -0.4686
H 1.6137 -0.1044 1.9656
C 0.9582 -0.7397 -0.9707
H -2.7196 2.0352 2.5478
H 2.6443 0.9933 0.1415
H -2.7118 -0.8027 -2.0645
C 0.0551 0.5371 3.2827
H -0.1004 1.1352 -1.2030
C 0.6473 0.3770 2.0373
H 1.3038 -1.3353 -0.1216
H -1.0960 -2.4978 -0.0933
H -0.3703 -0.9210 -2.6421
C -1.2683 -1.8699 -0.9618
C 2.0275 1.1106 -0.7485
H 3.1057 -0.6479 -1.6918
C -2.5026 -1.4357 -1.2113
H -1.8156 1.8222 0.2560
SMILES: C=CC[C@H]1CC[C@@H]1c1ccncc1

42
C12H21F5N2O2
C 0.7883 1.4458 0.4776
H 2.5995 1.2895 -1.5898
H 1.5265 0.6213 -2.8250
C 0.7091 0.6083 -0.8228
H 4.0360 1.7058 1.4661
F -0.7922 0.6751 3.7545
C -2.5933 0.2339 -2.4550
H -2.9904 1.2086 -2.1739
C -1.2541 -2.7804 1.6214
C 3.1860 1.0854 1.1891
C 1.1093 -0.8562 -0.5871
N -0.8194 -1.8714 0.5696
C 0.5628 -1.4909 0.6902
O -0.6890 0.6993 -1.1504
H -2.2875 -3.0684 1.4424
H 0.8142 -1.4590 -1.4488
H -2.8444 -0.6296 -0.4616
H 3.5079 0.4598 0.3573
H -1.0020 -2.2626 -0.3433
H 2.9347 0.4377 2.0287
C 1.5658 1.2220 -1.9163
F -4.4936 -0.8212 -1.5732
H -0.9482 0.4731 1.2690
H -0.7265 0.9733 -3.2039
C -1.0799 0.2762 -2.4408
H -0.6412 -3.6878 1.6834
H -2.9541 -0.0129 -3.4538
H 2.0181 2.7288 1.4264
C 0.0901 0.6301 1.5741
C 0.0236 1.3214 2.9188
O 0.7216 -0.6121 1.7981
C -3.1377 -0.7869 -1.4961
H 0.1590 2.3142 0.2791
F -0.4553 2.5667 2.7729
H 1.2204 2.2310 -2.1393
F -2.6955 -2.0361 -1.8566
H -0.6796 -0.7135 -2.6780
H 2.1961 -0.9057 -0.5388
N 2.1128 1.9771 0.7602
H 1.1950 -2.3432 0.9684
H -1.2012 -2.2698 2.5802
F 1.2083 1.4233 3.5271
SMILES: CN[C@H]1C[C@@](C)(OCCC(F)F)[C@H](NC)[C@H](C(F)(F)F)O1

42
C12H21F5N2O2
O 1.3279 -0.6616 -0.6353
C 2.5945 -0.7710 -0.0180
C 0.0826 -1.6908 1.1888
C -1.1297 -1.2132 -3.0193
C -2.2675 -0.2605 0.1193
H -0.2318 -2.1148 -1.4696
H 0.9838 1.4972 0.4942
H -3.1870 2.5120 2.5120
O -2.0740 0.5084 1.2882
H -2.2218 3.7748 3.3049
H 2.7576 0.0552 0.6834
C -2.2970 3.1384 2.4266
H -2.5921 -1.2548 0.4266
H -0.2866 -0.5863 -3.3322
F -3.8175 -0.4391 -1.6680
H 3.4867 -1.5678 -1.8052
F -3.1347 1.5442 -1.1670
H -1.1252 -2.1252 -3.6126
H -0.7915 -1.5678 1.8250
H -0.0072 -2.6281 0.6413
C 3.6241 -0.7257 -1.1278
H 5.2712 0.0376 0.0913
N -1.0732 -1.5704 -1.6040
C 0.2081 -0.5010 0.2428
H -0.8291 0.4951 -1.3170
H -2.0534 -0.6821 -3.2329
H -1.2632 2.1158 0.2794
H 0.9521 -1.7514 1.8412
C -3.4362 0.3398 -0.6532
H 0.7214 0.6473 2.0174
C -1.0411 1.5120 1.1622
H -2.4108 3.7809 1.5546
F 5.9170 -0.7427 -1.6148
H 3.5090 0.1947 -1.6993
F 5.2323 -1.9453 0.0787
H -0.8734 1.8406 3.1264
C 5.0257 -0.7764 -0.5912
C -0.9867 -0.4119 -0.7219
H 2.6840 -1.7070 0.5363
F -4.4943 0.5057 0.1401
C 0.3093 0.8217 1.0213
N -1.0623 2.3733 2.2872
SMILES: CN[C@H]1[C@H](C(F)(F)F)O[C@@H](NC)C[C@]1(C)OCCC(F)F

26
C10H11NO3S
O -2.8824 2.2007 2.3947
C 0.1079 -0.6986 -2.8835
H 3.0461 -4.4131 -2.6842
H 0.4884 -0.3842 -3.8516
H -1.5083 0.1961 1.2175
N 0.0430 1.1512 0.2483
O 1.3593 1.1816 -2.0282
H 2.4905 -2.0567 -3.7324
H 1.2017 -5.1414 -0.9622
C -1.8138 2.4839 2.8857
C 1.8756 -2.5583 -3.0003
H -2.6442 3.8419 4.3066
C -1.6658 3.5280 3.9584
H 0.2519 2.5270 2.2728
C -0.7262 0.9476 1.2411
H -0.2009 1.1733 3.2921
C 0.4937 0.3733 -1.8869
C 0.7123 -2.0227 -2.5216
O -0.3040 0.2457 -0.7852
C -0.5326 1.7920 2.4520
H -0.9779 -0.7691 -2.9335
H -1.0730 3.1435 4.7880
C 2.1753 -3.8277 -2.4340
S -0.0170 -3.0701 -1.3690
C 1.2314 -4.2298 -1.5339
H -1.1310 4.3860 3.5496
SMILES: CC(=O)C/C=N/OC(=O)Cc1cccs1